Bonds broken and formed, computed (isolated molecules, 298.15 K, bond dissociation enthalpies in kJ/mol, machine-learned potential, ±3 kJ/mol)

C#Cc1ccc2ccc(C(F)(F)F)nc2c1 + hydrogen bromide (Br) -> bromoacetylene (C#CBr) + FC(F)(F)c1ccc2ccccc2n1; broken C-C in C#Cc1ccc2ccc(C(F)(F)F)nc2c1 583.3, Br-H in hydrogen bromide (Br) 364.7; formed C-Br in bromoacetylene (C#CBr) 398.6, C-H in FC(F)(F)c1ccc2ccccc2n1 472.3; ΔH 948.0 - 870.9 = 77.1 kJ/mol

C#Cc1ccc2ccc(C)cc2n1 + hydrogen peroxide (OO) -> hydroxyacetylene (C#CO) + Cc1ccc2ccc(O)nc2c1; broken C-C in C#Cc1ccc2ccc(C)cc2n1 552.6, O-O in hydrogen peroxide (OO) 209.5; formed C-O in hydroxyacetylene (C#CO) 512.3, C-O in Cc1ccc2ccc(O)nc2c1 480.7; ΔH 762.1 - 993.0 = -230.9 kJ/mol